## Computed isomers (isolated molecules, 298.15 K)

### C7H13NO (±0.19 kcal/mol)

| isomer | enthalpy above the lowest of these (kcal/mol) |
| --- | --- |
| COC[N@]1C[C@H]1C1CC1 | 0.0 |
| COC[N@]1C[C@@H]1C1CC1 | 1.6 |

### C10H19N3OS (±0.7 kcal/mol)

| isomer | enthalpy above the lowest of these (kcal/mol) |
| --- | --- |
| NN[C@H]1CN(C(=O)S)C[C@@H]2CCCC[C@H]21 | 0.0 |
| O=CN([C@H]1CCCNC1)[C@H]1CCSCN1 | 1.1 |
| CS[C@H]1NCC[C@@H]1NC(=O)NC1(C)CC1 | 3.3 |
| CSCN(CC(C)(C)C)c1conc1N | 35.8 |

### C11H19N5O4S2 (±0.3 kcal/mol)

| isomer | enthalpy above the lowest of these (kcal/mol) |
| --- | --- |
| CC(=O)N[C@]1(S(N)(=O)=O)CCCCS[C@H]1OCc1cn[nH]n1 | 0.0 |
| CC(=O)N[C@]1(S(N)(=O)=O)CCCCS[C@@H]1OCc1cn[nH]n1 | 0.6 |

### C15H11N5O4 (±0.3 kcal/mol)

| isomer | enthalpy above the lowest of these (kcal/mol) |
| --- | --- |
| Nc1[nH]ccc1/C=C(/C(=O)O)c1c(C=O)ccc2nc(O)nnc12 | 0.0 |
| Nc1[nH]ccc1/C=C(\C(=O)O)c1c(C=O)ccc2nc(O)nnc12 | 2.8 |

### C7H13BO4 (±0.2 kcal/mol)

| isomer | enthalpy above the lowest of these (kcal/mol) |
| --- | --- |
| C=CO[C@H](/C=C\COC)B(O)O | 0.0 |
| C=CO[C@H](/C=C/COC)B(O)O | 2.2 |

### C10H13N3O2 (±0.7 kcal/mol)

| isomer | enthalpy above the lowest of these (kcal/mol) |
| --- | --- |
| NC[C@H](NC(=O)c1ccccc1)C(N)=O | 0.0 |
| CC(=O)N[C@H](N)NC(=O)c1ccccc1 | 2.8 |

### C16H27NO3S2 (±0.3 kcal/mol)

| isomer | enthalpy above the lowest of these (kcal/mol) |
| --- | --- |
| N[C@H]1CCO[C@@H]1SCC(=O)O[C@H]1CCC[C@H]2CSCCC[C@@H]21 | 0.0 |
| N[C@H]1CCO[C@H]1SCC(=O)O[C@H]1CCC[C@H]2CSCCC[C@H]21 | 0.4 |
| N[C@H]1CCO[C@H]1SCC(=O)O[C@H]1CCC[C@@H]2CSCCC[C@@H]21 | 1.5 |
| N[C@H]1CCO[C@H]1SCC(=O)O[C@@H]1CCC[C@@H]2CSCCC[C@@H]21 | 1.5 |

### C16H26N5OP (±0.3 kcal/mol)

| isomer | enthalpy above the lowest of these (kcal/mol) |
| --- | --- |
| CC[C@H]1CN[C@H]2[C@@H]1CC[C@@H](NC(=O)c1ccnnn1)[C@H]2P(C)C | 0.0 |
| CC[C@H]1CN[C@H]2[C@@H]1CC[C@H](NC(=O)c1ccnnn1)[C@@H]2P(C)C | 2.7 |
| CC[C@H]1CN[C@H]2[C@H]1CC[C@H](NC(=O)c1ccnnn1)[C@@H]2P(C)C | 2.9 |
| CC[C@H]1CN[C@H]2[C@H]1CC[C@@H](NC(=O)c1ccnnn1)[C@@H]2P(C)C | 4.1 |